Reaction enthalpies from bond strengths (calculated, gas phase, 298.15 K, bond dissociation enthalpies in kcal/mol, from a machine-learned potential, ±0.5 kcal/mol)

C[Si](C)(C)CCO + Cl (hydrogen chloride) -> C[Si](C)(C)CCCl + O (water)
Broken: C-O in C[Si](C)(C)CCO 91.7, Cl-H in Cl (hydrogen chloride) 103.0
Formed: C-Cl in C[Si](C)(C)CCCl 82.8, O-H in O (water) 118.6
ΔH = 194.7 - 201.4 = -6.7 kcal/mol

ClCCC1CCC1 + BrBr (bromine) -> BrC1CCC1 (bromocyclobutane) + ClCCBr
Broken: C-C in ClCCC1CCC1 90.4, Br-Br in BrBr (bromine) 46.0
Formed: C-Br in BrC1CCC1 (bromocyclobutane) 73.0, C-Br in ClCCBr 70.1
ΔH = 136.4 - 143.1 = -6.7 kcal/mol

ClCCC1CO1 + OO (hydrogen peroxide) -> OCCCl + OC1CO1 (hydroxyoxirane)
Broken: C-C in ClCCC1CO1 96.0, O-O in OO (hydrogen peroxide) 50.1
Formed: C-O in OCCCl 94.9, C-O in OC1CO1 (hydroxyoxirane) 105.5
ΔH = 146.1 - 200.4 = -54.3 kcal/mol

FC(F)(F)OCCBr + Cl (hydrogen chloride) -> FC(F)(F)OCC(Cl)Br + [H][H] (hydrogen)
Broken: C-H in FC(F)(F)OCCBr 99.8, Cl-H in Cl (hydrogen chloride) 103.0
Formed: C-Cl in FC(F)(F)OCC(Cl)Br 79.5, H-H in [H][H] (hydrogen) 104.1
ΔH = 202.8 - 183.6 = 19.2 kcal/mol

FC(F)CCCl + N (ammonia) -> NCl + CCC(F)F
Broken: Cl-C in FC(F)CCCl 84.3, N-H in N (ammonia) 107.2
Formed: Cl-N in NCl 61.3, C-H in CCC(F)F 101.9
ΔH = 191.5 - 163.2 = 28.3 kcal/mol